Effects of one substituent (computed, isolated molecules, 298.15 K, ±0.02 eV)

Bond dissociation enthalpy:

substituent: molecule | product | bond dissociation enthalpy (eV)
vinyl: C=CCCCO | [CH2]C=C + [CH2]CO | 3.265
4-fluorophenyl: OCCCc1ccc(F)cc1 | [CH2]CO + [CH2]c1ccc(F)cc1 | 3.396
4-(trifluoromethyl)phenyl: OCCCc1ccc(C(F)(F)F)cc1 | [CH2]CO + [CH2]c1ccc(C(F)(F)F)cc1 | 3.404
4-pyridyl: OCCCc1ccncc1 | [CH2]CO + [CH2]c1ccncc1 | 3.437
dimethylamino: CN(C)CCCO | [CH2]N(C)C + [CH2]CO | 3.664
cyano: N#CCCCO | [CH2]C#N + [CH2]CO | 3.666
amino: NCCCO | [CH2]N + [CH2]CO | 3.691
nitroamino: O=[N+]([O-])NCCCO | [CH2]N[N+](=O)[O-] + [CH2]CO | 3.743
isopropyl: CC(C)CCCO | [CH2]C(C)C + [CH2]CO | 3.851
H: CCCO | [CH3] + [CH2]CO | 3.889
benzyl: OCCCCc1ccccc1 | [CH2]CO + [CH2]Cc1ccccc1 | 3.899
bromo: OCCCBr | [CH2]CO + [CH2]Br | 3.936
nitrooxy: O=[N+]([O-])OCCCO | [CH2]O[N+](=O)[O-] + [CH2]CO | 3.953
carboxymethyl: O=C(O)CCCCO | [CH2]CC(=O)O + [CH2]CO | 3.967
nitro: O=[N+]([O-])CCCO | [CH2][N+](=O)[O-] + [CH2]CO | 3.974
aminomethyl: NCCCCO | [CH2]CN + [CH2]CO | 4.014
fluoro: OCCCF | [CH2]CO + [CH2]F | 4.019
acetoxy: CC(=O)OCCCO | [CH2]OC(C)=O + [CH2]CO | 4.022
methylsulfonyloxy: CS(=O)(=O)OCCCO | [CH2]OS(C)(=O)=O + [CH2]CO | 4.074
methylsulfonyl: CS(=O)(=O)CCCO | [CH2]S(C)(=O)=O + [CH2]CO | 4.125

vinyl: C=CC(Br)CC | C=C[CH]Br + [CH2]C | 3.279
2-furyl: CCC(Br)c1ccco1 | [CH2]C + Br[CH]c1ccco1 | 3.316
4-chlorophenyl: CCC(Br)c1ccc(Cl)cc1 | [CH2]C + Clc1ccc([CH]Br)cc1 | 3.375
4-methylphenyl: CCC(Br)c1ccc(C)cc1 | [CH2]C + Cc1ccc([CH]Br)cc1 | 3.378
4-(trifluoromethyl)phenyl: CCC(Br)c1ccc(C(F)(F)F)cc1 | [CH2]C + FC(F)(F)c1ccc([CH]Br)cc1 | 3.383
ethynyl: C#CC(Br)CC | C#C[CH]Br + [CH2]C | 3.408
formyl: CCC(Br)C=O | [CH2]C + O=C[CH]Br | 3.533
carboxy: CCC(Br)C(=O)O | [CH2]C + O=C(O)[CH]Br | 3.629
methoxycarbonyl: CCC(Br)C(=O)OC | [CH2]C + COC(=O)[CH]Br | 3.645
mercapto: CCC(S)Br | [CH2]C + S[CH]Br | 3.645
amino: CCC(N)Br | [CH2]C + N[CH]Br | 3.835
cyclobutyl: CCC(Br)C1CCC1 | [CH2]C + Br[CH]C1CCC1 | 3.836
isopropyl: CCC(Br)C(C)C | [CH2]C + CC(C)[CH]Br | 3.838
hydroxy: CCC(O)Br | [CH2]C + O[CH]Br | 3.839
methyl: CCC(C)Br | [CH2]C + C[CH]Br | 3.852
ethyl: CCC(Br)CC | [CH2]C + CC[CH]Br | 3.860
methoxy: CCC(Br)OC | [CH2]C + CO[CH]Br | 3.874
carboxymethyl: CCC(Br)CC(=O)O | [CH2]C + O=C(O)C[CH]Br | 3.886
propargyl: C#CCC(Br)CC | C#CC[CH]Br + [CH2]C | 3.914
cyanomethyl: CCC(Br)CC#N | [CH2]C + N#CC[CH]Br | 3.933

Loss of carbon dioxide:

substituent: molecule | product | reaction enthalpy (eV)
fluoro: O=C(O)C(NF)C(F)F | FNCC(F)F + O=C=O | -0.478
bromo: O=C(O)C(NBr)C(F)F | FC(F)CNBr + O=C=O | -0.464
dihydroxyboryl: O=C(O)C(NB(O)O)C(F)F | OB(O)NCC(F)F + O=C=O | -0.358
dimethylamino: CN(C)NC(C(=O)O)C(F)F | CN(C)NCC(F)F + O=C=O | -0.329
cyclopropyl: O=C(O)C(NC1CC1)C(F)F | FC(F)CNC1CC1 + O=C=O | -0.314
dimethylphosphino: CP(C)NC(C(=O)O)C(F)F | CP(C)NCC(F)F + O=C=O | -0.308
H: NC(C(=O)O)C(F)F | NCC(F)F + O=C=O | -0.306
trimethylsilyl: C[Si](C)(C)NC(C(=O)O)C(F)F | C[Si](C)(C)NCC(F)F + O=C=O | -0.289
isopropyl: CC(C)NC(C(=O)O)C(F)F | CC(C)NCC(F)F + O=C=O | -0.286